A distorted molecule, calculated positions (Å), displacements from the relaxed shape (Å), forces (kcal/mol/Å, ±0.2) and work on the way back, half of force times distance (kcal/mol). Atoms in the order of the SMILES, hydrogens last

COP(=O)(CCCO)OC

23
positions, displacements, forces, work
C 0.933 -0.962 -2.775 0.008 0.019 -0.010 -2.6 -8.6 -27.0 0.0
O 1.319 -0.854 -1.465 -0.043 0.015 -0.060 24.7 9.4 79.4 2.8
P 0.543 -0.007 -0.342 0.040 0.014 0.033 -48.2 -12.4 -46.0 1.8
O -0.242 1.062 -0.991 -0.032 -0.030 0.029 12.1 2.9 3.1 0.2
C -0.509 -1.172 0.510 0.009 0.024 0.008 -34.7 29.9 -7.5 -0.2
C -1.328 -0.592 1.752 0.007 0.056 0.074 -28.0 -104.2 -73.5 5.7
C -2.400 0.281 1.348 0.021 -0.079 0.035 -47.9 88.3 -40.3 4.7
O -1.907 1.645 1.119 0.033 -0.021 0.028 -19.7 -15.0 32.0 -0.3
O 1.582 0.395 0.725 0.017 0.025 0.010 9.3 -15.7 4.9 0.1
C 2.521 1.392 0.403 0.033 -0.039 -0.027 -6.6 57.1 -31.3 0.8
H 0.157 -1.715 -2.839 0.042 -0.010 0.001 -4.6 -5.2 -8.4 0.1
H 0.539 -0.013 -3.100 -0.052 0.002 0.034 0.7 5.2 -13.0 0.2
H 1.833 -1.303 -3.310 0.055 0.029 0.025 -14.0 7.7 -3.8 0.3
H -1.186 -1.590 -0.289 -0.004 0.043 -0.041 9.5 13.6 19.4 0.1
H 0.089 -1.969 0.799 -0.061 0.021 -0.042 26.4 -35.4 18.3 1.6
H -1.838 -1.490 2.170 -0.024 0.012 0.007 15.6 9.8 4.2 0.1
H -0.712 -0.149 2.409 -0.041 0.042 -0.004 48.0 32.5 56.1 0.4
H -3.172 0.482 2.105 -0.057 0.048 -0.044 8.2 -14.5 0.7 0.6
H -2.957 0.014 0.400 0.031 0.017 -0.048 15.4 -8.3 23.7 0.4
H -1.514 1.674 0.264 -0.077 0.008 0.000 15.5 -1.7 -26.5 0.6
H 1.953 2.355 0.088 0.007 0.028 -0.046 22.0 -36.4 10.5 0.7
H 3.200 1.111 -0.444 0.030 -0.016 -0.082 -13.1 0.2 22.5 1.1
H 3.031 1.607 1.323 -0.009 -0.005 -0.022 12.1 0.4 2.2 0.1

Sum of the work: 22.0 kcal/mol. Energy above the relaxed shape: 21.7 kcal/mol